Geometry (computed, isolated molecules, Å, at the energy minimum)

25
C8H14N2O
O 1.84 0.51 -1.55
C 1.27 1.32 0.62
C 1.05 0.48 -0.62
H -0.57 2.39 0.71
H -1.74 0.69 2.12
H 1.54 -2.35 -1.49
C -1.19 -0.15 0.23
H 0.92 -2.37 -3.21
H -1.39 -2.98 -2.33
H -0.24 -0.24 2.17
H -0.47 2.64 3.11
H 1.85 2.19 0.31
H -1.91 0.50 -0.29
H 1.90 0.74 1.30
H 0.96 3.11 2.49
N -0.03 -0.37 -0.62
C 0.70 -2.22 -2.16
N 0.36 2.31 2.63
C -0.82 0.46 1.57
C 0.01 1.71 1.35
H -0.72 -2.96 -0.63
H -1.68 -1.11 0.38
C -0.26 -1.14 -1.81
C -0.66 -2.58 -1.64
H -0.71 -0.59 -2.63

Structure: N[C@@H]1CCN(C2CC2)C(=O)C1

22
C6H12N2O2
C 0.17 1.09 1.15
O -0.21 -2.20 -1.25
C -2.26 -0.57 -1.25
O -1.95 -0.37 -2.61
H -1.37 -1.10 -2.85
H 0.98 -1.53 1.29
C -0.10 -1.23 -0.51
C 1.13 -1.02 0.33
H 0.36 2.14 1.40
H -0.12 0.58 2.07
H 2.77 1.49 1.74
H -0.72 1.69 -0.71
N -1.12 -0.33 -0.38
H -1.88 1.35 0.56
N 2.50 0.53 1.60
H -3.03 0.15 -0.99
H 1.69 0.93 -0.34
H 1.95 -1.52 -0.18
H 3.32 0.04 1.28
C 1.43 0.44 0.61
C -0.94 1.02 0.12
H -2.61 -1.58 -1.08

Structure: N[C@@H]1CCN(CO)C(=O)C1

31
C12H16N2O
O 0.11 2.64 0.65
C -2.58 -0.39 0.02
C -2.48 0.69 -1.05
C 3.16 -2.31 0.23
H -1.28 -1.38 1.41
H 4.57 -1.99 -1.35
C 2.18 -1.74 1.03
H -1.67 2.70 -1.12
H -2.67 2.35 0.28
N -3.79 0.99 -1.59
H -0.63 -1.26 -0.22
H 0.49 -0.44 2.55
H 2.23 1.42 -0.19
H -4.14 0.20 -2.12
H 1.67 -2.34 1.78
N -0.47 0.47 0.96
C 0.75 0.22 1.72
C -1.91 1.93 -0.39
C 3.81 -1.54 -0.73
C 1.84 -0.40 0.88
C 2.49 0.37 -0.08
H -1.77 0.34 -1.81
C 3.47 -0.20 -0.88
H 1.07 1.18 2.12
H 3.42 -3.35 0.35
H -3.03 -1.30 -0.39
H -3.23 -0.03 0.82
C -0.66 1.71 0.43
C -1.20 -0.72 0.54
H -3.74 1.77 -2.24
H 3.98 0.40 -1.62

Structure: N[C@@H]1CCN(Cc2ccccc2)C(=O)C1

19
C5H10N2O2
O -1.08 -2.05 -1.44
C -0.11 1.31 -0.78
N -0.67 0.11 1.79
C 0.96 1.06 0.27
H 1.47 -1.68 -0.09
H -1.68 -0.65 -2.58
H 0.07 -2.21 0.83
C 0.61 -0.13 1.15
N -0.38 0.07 -1.48
O -1.31 0.25 -2.51
H 1.07 1.96 0.88
H -0.96 -0.69 2.34
H -0.61 0.90 2.43
C -0.41 -1.16 -0.92
H 1.43 -0.30 1.86
H -1.03 1.66 -0.32
H 0.23 2.04 -1.51
C 0.48 -1.37 0.27
H 1.92 0.88 -0.21

Structure: N[C@@H]1CCN(O)C(=O)C1

21
C6H11BrN2O
C 0.97 0.67 1.59
H -1.69 0.45 0.96
H -1.89 0.60 -1.46
C 0.34 0.37 0.24
N 0.21 1.69 2.30
H 0.27 1.32 -0.32
N -0.78 -1.13 -1.89
C -1.06 -0.20 0.36
C -1.68 -0.37 -1.01
H 0.36 2.60 1.87
Br -1.53 -1.57 -3.53
H 0.94 -0.24 2.20
C 0.59 -1.07 -1.86
H 0.53 1.78 3.26
C 1.20 -0.60 -0.55
H 1.37 -1.50 0.05
H 2.02 0.93 1.45
H -2.62 -0.92 -0.95
H 2.17 -0.19 -0.80
H -1.01 -1.17 0.87
O 1.28 -1.43 -2.79

Structure: NC[C@@H]1CCN(Br)C(=O)C1

24
C7H12N2O3
N 0.46 -1.06 1.45
N -1.73 1.84 -2.23
H -1.72 1.33 0.37
O 2.39 -1.74 0.45
H -1.77 2.65 -2.83
C -0.35 1.43 -2.00
O 1.65 -2.66 2.65
C 1.37 -1.05 0.43
H 2.20 -2.48 1.84
C -0.28 0.37 -0.92
H -0.94 -0.46 -1.21
H 1.82 0.69 -0.63
C -0.79 -0.26 1.43
H 0.22 2.30 -1.67
H -2.24 1.11 -2.70
C -0.73 0.88 0.44
H -0.03 1.64 0.78
C 1.14 -0.15 -0.76
O -0.31 -1.94 3.41
C 0.57 -1.92 2.59
H 0.15 1.05 -2.90
H 1.48 -0.71 -1.63
H -0.95 0.10 2.44
H -1.61 -0.93 1.20

Structure: NC[C@@H]1CCN(C(=O)O)C(=O)C1